**Enthalpies of homolysis (computed, isolated molecules, 298.15 K, ±0.6 kcal/mol)**

**CS(=O)(=O)c1cccc(CCCN)c1**

bond: radicals formed; enthalpy of homolysis (kcal/mol)
- C-H: CS(=O)(=O)c1[c]ccc(CCCN)c1 + [H] (hydrogen atom); 114.8
- C-H: CS(=O)(=O)c1[c]c(CCCN)ccc1 + [H] (hydrogen atom); 114.3
- C-H: CS(=O)(=O)c1c[c]cc(CCCN)c1 + [H] (hydrogen atom); 112.9
- C-H: CS(=O)(=O)c1cc[c]c(CCCN)c1 + [H] (hydrogen atom); 112.7
- C-C: CS(=O)(=O)c1c[c]ccc1 + [CH2]CCN; 105.1
- C-H: [CH2]S(=O)(=O)c1cccc(CCCN)c1 + [H] (hydrogen atom); 104.3
- N-H: CS(=O)(=O)c1cccc(CCC[NH])c1 + [H] (hydrogen atom); 99.7
- C-H: CS(=O)(=O)c1cccc(C[CH]CN)c1 + [H] (hydrogen atom); 99.4
- C-H: CS(=O)(=O)c1cccc(CC[CH]N)c1 + [H] (hydrogen atom); 92.1
- C-H: CS(=O)(=O)c1cccc([CH]CCN)c1 + [H] (hydrogen atom); 89.0
- C-N: [CH2]CCc1cccc(S(C)(=O)=O)c1 + [NH2] (amino radical); 86.9
- C-C: [CH2]Cc1cccc(S(C)(=O)=O)c1 + [CH2]N; 83.9
- C-S: C[S](=O)=O + NCCCc1c[c]ccc1; 83.9
- C-C: [CH2]c1cccc(S(C)(=O)=O)c1 + [CH2]CN; 79.3
- C-S: [CH3] (methyl radical) + NCCCc1cccc([S](=O)=O)c1; 71.7

**CS(=O)(=O)c1cccc(CCCO)c1**

- C-H: CS(=O)(=O)c1[c]ccc(CCCO)c1 + [H] (hydrogen atom); 114.9
- C-H: CS(=O)(=O)c1[c]c(CCCO)ccc1 + [H] (hydrogen atom); 114.3
- C-H: CS(=O)(=O)c1c[c]cc(CCCO)c1 + [H] (hydrogen atom); 112.9
- C-H: CS(=O)(=O)c1cc[c]c(CCCO)c1 + [H] (hydrogen atom); 112.8
- O-H: CS(=O)(=O)c1cccc(CCC[O])c1 + [H] (hydrogen atom); 106.0
- C-C: CS(=O)(=O)c1c[c]ccc1 + [CH2]CCO; 105.3
- C-H: [CH2]S(=O)(=O)c1cccc(CCCO)c1 + [H] (hydrogen atom); 104.3
- C-H: CS(=O)(=O)c1cccc(C[CH]CO)c1 + [H] (hydrogen atom); 100.3
- C-O: [CH2]CCc1cccc(S(C)(=O)=O)c1 + [OH] (hydroxyl radical); 95.7
- C-H: CS(=O)(=O)c1cccc(CC[CH]O)c1 + [H] (hydrogen atom); 94.9
- C-H: CS(=O)(=O)c1cccc([CH]CCO)c1 + [H] (hydrogen atom); 88.6
- C-C: [CH2]Cc1cccc(S(C)(=O)=O)c1 + [CH2]O; 88.4
- C-S: C[S](=O)=O + OCCCc1c[c]ccc1; 83.9
- C-C: [CH2]c1cccc(S(C)(=O)=O)c1 + [CH2]CO; 79.4
- C-S: [CH3] (methyl radical) + O=[S](=O)c1cccc(CCCO)c1; 71.9